Reaction thermochemistry, calculated (isolated molecules, 298.15 K, from a machine-learned potential, ±0.6 kcal/mol)

reaction: type, reaction enthalpy (kcal/mol), ΔG (kcal/mol)
NCCC(N)=S + 2 water (O) ⇌ NCCC(=S)[N+](=O)[O-] + 3 hydrogen ([H][H]): reverse of the reduction of the nitro group with hydrogen, 130.5, 126.4
NC(Cl)CC(=S)[N+](=O)[O-] + hydrogen chloride (Cl) ⇌ NCCC(=S)[N+](=O)[O-] + chlorine (ClCl): reverse of the chlorination of a saturated carbon, 34.1, 33.1
NCC(Cl)C(=S)[N+](=O)[O-] + hydrogen chloride (Cl) ⇌ NCCC(=S)[N+](=O)[O-] + chlorine (ClCl): reverse of the chlorination of a saturated carbon, 25.6, 24.7
CCC(=S)[N+](=O)[O-] + methylamine (CN) ⇌ NCCC(=S)[N+](=O)[O-] + methane (C): reverse of the exchange of groups with methane, -5.0, -2.7
CC(=S)[N+](=O)[O-] + ethylamine (CCN) ⇌ NCCC(=S)[N+](=O)[O-] + methane (C): reverse of the exchange of groups with methane, -3.6, -1.6